Computed isomers of C8H10FN (gas phase, 298.15 K, machine-learned potential, ±0.02 eV)

| isomer | enthalpy above the lowest of these (eV) |
| --- | --- |
| CCc1ccc(N)cc1F | 0.000 |
| CC(C)c1cccnc1F | 0.058 |
| CC(C)c1ncccc1F | 0.245 |
| CNc1cc(C)ccc1F | 0.319 |